Enthalpies of homolysis (calculated, gas phase, 298.15 K, from a machine-learned potential, ±2 kJ/mol)

C#Cc1cccc(NCN)c1

bond: radicals formed | enthalpy of homolysis (kJ/mol)
- C-N: C#Cc1cccc([NH])c1 + [CH2]N | 293
- C-N: C#Cc1cccc(N[CH2])c1 + amino radical ([NH2]) | 336
- N-H: C#Cc1cccc([N]CN)c1 + hydrogen atom ([H]) | 374
- C-H: C#Cc1cccc(N[CH]N)c1 + hydrogen atom ([H]) | 379
- C-N: C#Cc1c[c]ccc1 + [NH]CN | 421
- N-H: C#Cc1cccc(NC[NH])c1 + hydrogen atom ([H]) | 425
- C-H: C#Cc1cc[c]c(NCN)c1 + hydrogen atom ([H]) | 470
- C-H: C#Cc1c[c]cc(NCN)c1 + hydrogen atom ([H]) | 471
- C-H: C#Cc1[c]c(NCN)ccc1 + hydrogen atom ([H]) | 474
- C-H: C#Cc1[c]ccc(NCN)c1 + hydrogen atom ([H]) | 481
- C-H: [C]#Cc1cccc(NCN)c1 + hydrogen atom ([H]) | 545
- C-C: [C]#C + NCNc1c[c]ccc1 | 584

CC(=O)C(=O)C[Si](C)(C)C

- C-C: acetyl radical (C[C]=O) + C[Si](C)(C)C[C]=O | 310
- C-C: methyl radical ([CH3]) + C[Si](C)(C)CC(=O)[C]=O | 355
- C-C: CC(=O)[C]=O + [CH2][Si](C)(C)C | 360
- C-Si: [CH2]C(=O)C(C)=O + C[Si](C)C | 368
- C-Si: CC(=O)C(=O)C[Si](C)C + methyl radical ([CH3]) | 388
- C-H: CC(=O)C(=O)[CH][Si](C)(C)C + hydrogen atom ([H]) | 395
- C-H: [CH2]C(=O)C(=O)C[Si](C)(C)C + hydrogen atom ([H]) | 398
- C-H: [CH2][Si](C)(C)CC(=O)C(C)=O + hydrogen atom ([H]) | 424